Electron affinities of radicals, computed (gas phase, 298.15 K, ±2 kJ/mol)

radical: anion | electron affinity (kJ/mol)
C=CCOCC=CB([O])O: C=CCOCC=CB([O-])O | 285.2